Deprotonation enthalpies, computed (gas phase, 298.15 K, ±0.02 eV)

C#CC1CCC(CC)CC1C1CC1

ion formed	atom	deprotonation enthalpy (eV)
[C-]#CC1CCC(CC)CC1C1CC1	C	16.417

NC(=O)CNC(=O)OCS

ion formed	atom	deprotonation enthalpy (eV)
NC(=O)CNC(=O)OC[S-]	S	14.534
NC(=O)C[N-]C(=O)OCS	N	14.865
[NH-]C(=O)CNC(=O)OCS	N	15.012
NC(=O)[CH-]NC(=O)OCS	C	15.640

O=[N+]([O-])C1CCC(Br)C([N+](=O)[O-])C1

ion formed	atom	deprotonation enthalpy (eV)
O=[N+]([O-])[C-]1CCC(Br)C([N+](=O)[O-])C1	C	14.796